**Computed conformers (gas phase, atoms numbered as in the SMILES, hydrogens last, ±0.004 eV)**

C#C[C@H]1CCC[C@H]1S[C@]1(C=O)C[C@H](C(C)=O)SN1

{"conformer": "1", "shape": "C6-C7-S8-C9 177°; C7-S8-C9-C10 160°; S8-C9-C10-O11 -103°; C12-C13-C14-C15 163°", "delta_e_ev": 0.000}
{"conformer": "2", "shape": "C6-C7-S8-C9 -71°; C7-S8-C9-C10 -45°; S8-C9-C10-O11 -84°; C12-C13-C14-C15 158°", "delta_e_ev": 0.000}
{"conformer": "3", "shape": "C6-C7-S8-C9 -172°; C7-S8-C9-C10 -73°; S8-C9-C10-O11 129°; C12-C13-C14-C15 -174°; hydrogen bond N18-H···O11 2.12 Å", "delta_e_ev": 0.069}
{"conformer": "4", "shape": "C6-C7-S8-C9 -172°; C7-S8-C9-C10 -74°; S8-C9-C10-O11 129°; C12-C13-C14-C15 -77°; hydrogen bond N18-H···O11 2.14 Å", "delta_e_ev": 0.093}
{"conformer": "5", "shape": "C6-C7-S8-C9 -136°; C7-S8-C9-C10 -66°; S8-C9-C10-O11 -99°; C12-C13-C14-C15 -67°", "delta_e_ev": 0.093}

C#C[C@H]1CCC[C@H]1S[C@@]1(C=O)C[C@H](C(C)=O)SN1

{"conformer": "1", "shape": "C6-C7-S8-C9 -153°; C7-S8-C9-C10 67°; S8-C9-C10-O11 -105°; C12-C13-C14-C15 163°", "delta_e_ev": 0.000}
{"conformer": "2", "shape": "C6-C7-S8-C9 -104°; C7-S8-C9-C10 62°; S8-C9-C10-O11 -107°; C12-C13-C14-C15 164°", "delta_e_ev": 0.007}
{"conformer": "3", "shape": "C6-C7-S8-C9 -131°; C7-S8-C9-C10 68°; S8-C9-C10-O11 -101°; C12-C13-C14-C15 175°", "delta_e_ev": 0.150}

C#C[C@H]1CCC[C@H]1S[C@@]1(C=O)C[C@@H](C(C)=O)SN1

{"conformer": "1", "shape": "C6-C7-S8-C9 -178°; C7-S8-C9-C10 51°; S8-C9-C10-O11 87°; C12-C13-C14-C15 -159°", "delta_e_ev": 0.000}
{"conformer": "2", "shape": "C6-C7-S8-C9 -92°; C7-S8-C9-C10 -75°; S8-C9-C10-O11 98°; C12-C13-C14-C15 -162°", "delta_e_ev": 0.026}
{"conformer": "3", "shape": "C6-C7-S8-C9 -138°; C7-S8-C9-C10 82°; S8-C9-C10-O11 99°; C12-C13-C14-C15 -160°", "delta_e_ev": 0.026}
{"conformer": "4", "shape": "C6-C7-S8-C9 -94°; C7-S8-C9-C10 54°; S8-C9-C10-O11 90°; C12-C13-C14-C15 -159°", "delta_e_ev": 0.036}
{"conformer": "5", "shape": "C6-C7-S8-C9 -170°; C7-S8-C9-C10 157°; S8-C9-C10-O11 -131°; C12-C13-C14-C15 178°; hydrogen bond N18-H···O11 2.09 Å", "delta_e_ev": 0.227}

CC(=O)Oc1ccc(Cc2ccccc2)nn1

{"conformer": "1", "shape": "C1-C2-O4-C5 179°; C2-O4-C5-C6 61°; C7-C8-C9-C10 63°; C8-C9-C10-C11 -114°", "delta_e_ev": 0.000}
{"conformer": "2", "shape": "C1-C2-O4-C5 -178°; C2-O4-C5-C6 -60°; C7-C8-C9-C10 -76°; C8-C9-C10-C11 -67°", "delta_e_ev": 0.002}
{"conformer": "3", "shape": "C1-C2-O4-C5 -177°; C2-O4-C5-C6 -62°; C7-C8-C9-C10 64°; C8-C9-C10-C11 -115°", "delta_e_ev": 0.003}
{"conformer": "4", "shape": "C1-C2-O4-C5 -178°; C2-O4-C5-C6 -63°; C7-C8-C9-C10 57°; C8-C9-C10-C11 -117°", "delta_e_ev": 0.003}
{"conformer": "5", "shape": "C1-C2-O4-C5 -178°; C2-O4-C5-C6 -55°; C7-C8-C9-C10 76°; C8-C9-C10-C11 -117°", "delta_e_ev": 0.007}